## Conformers (calculated, isolated molecules, atoms numbered as in the SMILES, hydrogens last, from a machine-learned potential, ±0.4 kJ/mol)

### NC(=O)O[C@H](C(=O)O)c1oc(C(N)=O)c(NCc2nnon2)c1O

| conformer | shape | energy above the lowest (kJ/mol) |
| --- | --- | --- |
| 1 | H25-N1-C2-O3 6°; N1-C2-O4-C5 -167°; C2-O4-C5-C6 -86°; O4-C5-C6-O7 -111°; C5-C6-O8-H28 -4°; hydrogen bond O8-H···O3 1.73 Å; hydrogen bond N16-H···O14 2.11 Å; hydrogen bond O24-H···O7 1.71 Å | 0.00 |
| 2 | H25-N1-C2-O3 10°; N1-C2-O4-C5 179°; C2-O4-C5-C6 57°; O4-C5-C6-O7 -151°; C5-C6-O8-H28 178°; hydrogen bond N16-H···O14 2.13 Å; hydrogen bond O24-H···O3 1.79 Å | 2.18 |
| 3 | H25-N1-C2-O3 12°; N1-C2-O4-C5 -178°; C2-O4-C5-C6 -60°; O4-C5-C6-O7 -43°; C5-C6-O8-H28 176°; hydrogen bond N16-H···O14 2.11 Å; hydrogen bond O24-H···O7 1.88 Å | 4.33 |
| 4 | H25-N1-C2-O3 -10°; N1-C2-O4-C5 179°; C2-O4-C5-C6 -59°; O4-C5-C6-O7 148°; C5-C6-O8-H28 -178°; hydrogen bond N16-H···O14 2.12 Å | 16.09 |
| 5 | H25-N1-C2-O3 -167°; N1-C2-O4-C5 -179°; C2-O4-C5-C6 -133°; O4-C5-C6-O7 -105°; C5-C6-O8-H28 -177°; hydrogen bond O24-H···O7 1.78 Å | 18.17 |

### CC(=O)O/C=C/[C@H]1C[C@H]1Cl

| conformer | shape | energy above the lowest (kJ/mol) |
| --- | --- | --- |
| 1 | C1-C2-O4-C5 -179°; C2-O4-C5-C6 178°; C5-C6-C7-C8 29° | 0.00 |
| 2 | C1-C2-O4-C5 -179°; C2-O4-C5-C6 2°; C5-C6-C7-C8 -127° | 18.86 |
| 3 | C1-C2-O4-C5 -5°; C2-O4-C5-C6 126°; C5-C6-C7-C8 24° | 26.04 |
| 4 | C1-C2-O4-C5 4°; C2-O4-C5-C6 -151°; C5-C6-C7-C8 29° | 29.01 |